Enthalpies of homolysis, computed (isolated molecules, 298.15 K, ±2 kJ/mol):

CCc1cccc(C(=O)NCN)c1

| bond | radicals formed | enthalpy of homolysis (kJ/mol) |
| --- | --- | --- |
| C-C | [CH3] + [CH2]c1cccc(C(=O)NCN)c1 | 326.0 |
| C-N | [CH2]NC(=O)c1cccc(CC)c1 + [NH2] | 345.7 |
| C-H | C[CH]c1cccc(C(=O)NCN)c1 + [H] | 366.8 |
| C-N | CCc1cccc(C([NH])=O)c1 + [CH2]N | 380.5 |
| C-H | CCc1cccc(C(=O)N[CH]N)c1 + [H] | 389.9 |
| C-N | CCc1cccc([C]=O)c1 + [NH]CN | 403.5 |
| C-C | CCc1c[c]ccc1 + NCN[C]=O | 423.7 |
| N-H | CCc1cccc(C(=O)NC[NH])c1 + [H] | 426.1 |
| C-H | [CH2]Cc1cccc(C(=O)NCN)c1 + [H] | 426.4 |
| C-C | [CH2]C + NCNC(=O)c1c[c]ccc1 | 429.4 |
| N-H | CCc1cccc(C(=O)[N]CN)c1 + [H] | 446.2 |
| C-H | CCc1[c]c(C(=O)NCN)ccc1 + [H] | 463.2 |
| C-H | CCc1cc[c]c(C(=O)NCN)c1 + [H] | 464.4 |
| C-H | CCc1c[c]cc(C(=O)NCN)c1 + [H] | 471.4 |
| C-H | CCc1[c]ccc(C(=O)NCN)c1 + [H] | 471.7 |

CCc1cccc(C(=O)NCNC(C)=O)c1

| bond | radicals formed | enthalpy of homolysis (kJ/mol) |
| --- | --- | --- |
| C-C | [CH3] + [CH2]c1cccc(C(=O)NCNC(C)=O)c1 | 326.0 |
| C-H | C[CH]c1cccc(C(=O)NCNC(C)=O)c1 + [H] | 366.6 |
| C-C | CCc1cccc(C(=O)NCN[C]=O)c1 + [CH3] | 374.3 |
| C-H | CCc1cccc(C(=O)N[CH]NC(C)=O)c1 + [H] | 383.2 |
| C-N | CCc1cccc(C([NH])=O)c1 + [CH2]NC(C)=O | 388.2 |
| C-N | [CH2]NC(=O)c1cccc(CC)c1 + CC([NH])=O | 391.3 |
| C-H | [CH2]C(=O)NCNC(=O)c1cccc(CC)c1 + [H] | 411.2 |
| C-N | CCc1cccc([C]=O)c1 + CC(=O)NC[NH] | 414.5 |
| C-N | CCc1cccc(C(=O)NC[NH])c1 + C[C]=O | 415.0 |
| C-H | [CH2]Cc1cccc(C(=O)NCNC(C)=O)c1 + [H] | 425.8 |
| C-C | CCc1c[c]ccc1 + CC(=O)NCN[C]=O | 429.3 |
| C-C | [CH2]C + CC(=O)NCNC(=O)c1c[c]ccc1 | 429.7 |
| N-H | CCc1cccc(C(=O)[N]CNC(C)=O)c1 + [H] | 456.9 |
| N-H | CCc1cccc(C(=O)NC[N]C(C)=O)c1 + [H] | 460.2 |
| C-H | CCc1[c]c(C(=O)NCNC(C)=O)ccc1 + [H] | 464.9 |
| C-H | CCc1cc[c]c(C(=O)NCNC(C)=O)c1 + [H] | 467.0 |
| C-H | CCc1[c]ccc(C(=O)NCNC(C)=O)c1 + [H] | 471.5 |
| C-H | CCc1c[c]cc(C(=O)NCNC(C)=O)c1 + [H] | 471.6 |

CCc1cccc(C(=O)NCO)c1

| bond | radicals formed | enthalpy of homolysis (kJ/mol) |
| --- | --- | --- |
| C-C | [CH3] + [CH2]c1cccc(C(=O)NCO)c1 | 326.4 |
| C-H | C[CH]c1cccc(C(=O)NCO)c1 + [H] | 366.4 |
| C-H | CCc1cccc(C(=O)N[CH]O)c1 + [H] | 387.5 |
| C-O | [CH2]NC(=O)c1cccc(CC)c1 + [OH] | 388.5 |
| C-N | CCc1cccc(C([NH])=O)c1 + [CH2]O | 405.4 |
| C-N | CCc1cccc([C]=O)c1 + [NH]CO | 408.2 |
| C-H | [CH2]Cc1cccc(C(=O)NCO)c1 + [H] | 426.4 |
| C-C | [CH2]C + O=C(NCO)c1c[c]ccc1 | 429.9 |
| C-C | CCc1c[c]ccc1 + O=[C]NCO | 430.6 |
| N-H | CCc1cccc(C(=O)[N]CO)c1 + [H] | 449.3 |
| O-H | CCc1cccc(C(=O)NC[O])c1 + [H] | 452.0 |
| C-H | CCc1[c]c(C(=O)NCO)ccc1 + [H] | 465.1 |
| C-H | CCc1cc[c]c(C(=O)NCO)c1 + [H] | 466.4 |
| C-H | CCc1[c]ccc(C(=O)NCO)c1 + [H] | 471.9 |
| C-H | CCc1c[c]cc(C(=O)NCO)c1 + [H] | 471.9 |

CCc1cccc(C(=O)NCOC(C)=O)c1

| bond | radicals formed | enthalpy of homolysis (kJ/mol) |
| --- | --- | --- |
| C-C | [CH3] + [CH2]c1cccc(C(=O)NCOC(C)=O)c1 | 326.2 |
| C-O | [CH2]NC(=O)c1cccc(CC)c1 + CC([O])=O | 359.3 |
| C-H | C[CH]c1cccc(C(=O)NCOC(C)=O)c1 + [H] | 378.0 |
| C-C | CCc1cccc(C(=O)NCO[C]=O)c1 + [CH3] | 397.5 |
| C-N | CCc1cccc(C([NH])=O)c1 + [CH2]OC(C)=O | 409.6 |
| C-N | CCc1cccc([C]=O)c1 + CC(=O)OC[NH] | 411.7 |
| C-H | [CH2]C(=O)OCNC(=O)c1cccc(CC)c1 + [H] | 412.2 |
| C-H | CCc1cccc(C(=O)N[CH]OC(C)=O)c1 + [H] | 414.0 |
| C-O | CCc1cccc(C(=O)NC[O])c1 + C[C]=O | 423.0 |
| C-H | [CH2]Cc1cccc(C(=O)NCOC(C)=O)c1 + [H] | 426.7 |
| C-C | CCc1c[c]ccc1 + CC(=O)OCN[C]=O | 427.2 |
| C-C | [CH2]C + CC(=O)OCNC(=O)c1c[c]ccc1 | 429.5 |
| N-H | CCc1cccc(C(=O)[N]COC(C)=O)c1 + [H] | 455.4 |
| C-H | CCc1[c]c(C(=O)NCOC(C)=O)ccc1 + [H] | 463.7 |
| C-H | CCc1cc[c]c(C(=O)NCOC(C)=O)c1 + [H] | 465.7 |
| C-H | CCc1[c]ccc(C(=O)NCOC(C)=O)c1 + [H] | 471.7 |
| C-H | CCc1c[c]cc(C(=O)NCOC(C)=O)c1 + [H] | 472.0 |